Bond dissociation enthalpy by substituent, computed (gas phase, 298.15 K, ±2 kJ/mol):

substituent: molecule; product; bond dissociation enthalpy (kJ/mol)
ethyl: CCc1ccc2cc(C3CC3)oc2c1; CCc1[c]c2oc(C3CC3)cc2cc1 + [H]; 480.1
hydroxy: Oc1ccc2cc(C3CC3)oc2c1; Oc1[c]c2oc(C3CC3)cc2cc1 + [H]; 484.2
carboxy: O=C(O)c1ccc2cc(C3CC3)oc2c1; O=C(O)c1[c]c2oc(C3CC3)cc2cc1 + [H]; 485.8
bromo: Brc1ccc2cc(C3CC3)oc2c1; Brc1[c]c2oc(C3CC3)cc2cc1 + [H]; 486.1
cyano: N#Cc1ccc2cc(C3CC3)oc2c1; N#Cc1[c]c2oc(C3CC3)cc2cc1 + [H]; 488.6

acetamido: CC(=O)NCC#CBr; [CH2]NC(C)=O + [C]#CBr; 482.2
hydroxy: OCC#CBr; [CH2]O + [C]#CBr; 495.8
ethyl: CCCC#CBr; [CH2]CC + [C]#CBr; 520.7
propargyl: C#CCCC#CBr; C#CC[CH2] + [C]#CBr; 521.8
H: CC#CBr; [CH3] + [C]#CBr; 523.9